Computed bonds broken and formed (isolated molecules, 298.15 K, bond dissociation enthalpies in kJ/mol, ±2 kJ/mol):

CC(=O)c1cnc(C(=O)O)nc1 + O (water) → CO (methanol) + O=Cc1cnc(C(=O)O)nc1: ΔH 93.5 kJ/mol
  broken: C-C in CC(=O)c1cnc(C(=O)O)nc1 364.4, O-H in O (water) 496.4
  formed: C-O in CO (methanol) 384.1, C-H in O=Cc1cnc(C(=O)O)nc1 383.2

CC(C)(C)COC(=O)C(O)C(C)(C)C + N (ammonia) → CC(C)(C)COC(=O)C(N)C(C)(C)C + O (water): ΔH -6.7 kJ/mol
  broken: C-O in CC(C)(C)COC(=O)C(O)C(C)(C)C 380.4, N-H in N (ammonia) 448.6
  formed: C-N in CC(C)(C)COC(=O)C(N)C(C)(C)C 339.3, O-H in O (water) 496.4

CC1CC(F)OC1=O + ClCl (chlorine) → CCl (chloromethane) + O=C1OC(F)CC1Cl: ΔH -61.1 kJ/mol
  broken: C-C in CC1CC(F)OC1=O 359.4, Cl-Cl in ClCl (chlorine) 242.0
  formed: C-Cl in CCl (chloromethane) 349.7, C-Cl in O=C1OC(F)CC1Cl 312.8